# Enthalpies of isomers, computed (gas phase, 298.15 K)

## C8H13N (±0.8 kJ/mol)

isomer,enthalpy above the lowest of these (kJ/mol)
CC[C@H]1CC[C@H](C#N)C1,0.0
CC[C@H]1CC[C@@H](C#N)C1,0.2

## C12H14F2N2O3S (±1.3 kJ/mol)

isomer,enthalpy above the lowest of these (kJ/mol)
O=C(Nc1cncs1)[C@H]1CCC[C@@H](C(F)(F)C(=O)O)C1,0.0
O=C(Nc1cncs1)[C@H]1CCC[C@H](C(F)(F)C(=O)O)C1,7.4

## C6H8Cl2O (±0.8 kJ/mol)

isomer,enthalpy above the lowest of these (kJ/mol)
C=C[C@H](Cl)O/C=C/CCl,0.0
C=C[C@H](Cl)O/C=C\CCl,1.2

## C11H19NO3S (±3 kJ/mol)

isomer,enthalpy above the lowest of these (kJ/mol)
NS(=O)(=O)[C@H]1CC[C@H](C=O)[C@H]2CCCC[C@@H]21,0.0
O=C(O[C@H]1CCCCS1)[C@@H]1CCOCNC1,57.8

## C10H15NO4 (±1 kJ/mol)

isomer,enthalpy above the lowest of these (kJ/mol)
CC(=O)O[C@H]1C[C@@H](C=O)CC[C@@H]1C(N)=O,0.0
CC(=O)O[C@H]1C[C@H](C=O)CC[C@@H]1C(N)=O,0.9
CC(=O)O[C@H]1C[C@H](C=O)CC[C@H]1C(N)=O,3.4
CC(=O)O[C@H]1C[C@@H](C=O)CC[C@H]1C(N)=O,5.5

## C10H10BrNO3 (±3 kJ/mol)

isomer,enthalpy above the lowest of these (kJ/mol)
CC(=O)Nc1ccccc1C(=O)OCBr,0.0
CC(=O)Nc1ccc(Br)cc1OC(C)=O,13.2
COC(=O)c1cccc(NC(=O)CBr)c1,14.1
CC(=O)OCC(=O)Nc1cccc(Br)c1,15.9
CC(=O)Oc1cccc(NC(=O)CBr)c1,16.9
COC(=O)CC(=O)Nc1cccc(Br)c1,17.7